Enthalpies of isomers (calculated, gas phase, 298.15 K)

**C7H8N2S (±0.2 kcal/mol)**

{"isomer": "SC/N=C/c1ccncc1", "enthalpy_above_the_lowest_of_these_kcal_per_mol": 0.0}
{"isomer": "SC/N=C\\c1ccncc1", "enthalpy_above_the_lowest_of_these_kcal_per_mol": 5.0}

**C10H11NS (±0.5 kcal/mol)**

{"isomer": "CCc1cccc2cc(S)[nH]c12", "enthalpy_above_the_lowest_of_these_kcal_per_mol": 0.0}
{"isomer": "Nc1ccc(/C=C/C=C\\S)cc1", "enthalpy_above_the_lowest_of_these_kcal_per_mol": 23.0}
{"isomer": "N[C@H]1C=C[C@@H](c2cccs2)C=C1", "enthalpy_above_the_lowest_of_these_kcal_per_mol": 33.1}
{"isomer": "S=C(CC1CC1)c1ccncc1", "enthalpy_above_the_lowest_of_these_kcal_per_mol": 41.8}